## Computed conformers (isolated molecules, atoms numbered as in the SMILES, hydrogens last, from a machine-learned potential, ±0.4 kJ/mol)

### CC(=O)O[C@H]1C[C@@H]1/C=C/Oc1ccccc1

conformer	shape	energy above the lowest (kJ/mol)
1	C1-C2-O4-C5 -179°; C2-O4-C5-C6 -158°; C6-C7-C8-C9 -106°; C8-C9-O10-C11 155°; C9-O10-C11-C12 -23°	0.0
2	C1-C2-O4-C5 178°; C2-O4-C5-C6 -162°; C6-C7-C8-C9 -116°; C8-C9-O10-C11 -157°; C9-O10-C11-C12 25°	1.2
3	C1-C2-O4-C5 179°; C2-O4-C5-C6 -156°; C6-C7-C8-C9 27°; C8-C9-O10-C11 148°; C9-O10-C11-C12 157°	2.8
4	C1-C2-O4-C5 -179°; C2-O4-C5-C6 -160°; C6-C7-C8-C9 -112°; C8-C9-O10-C11 0°; C9-O10-C11-C12 -87°	4.3
5	C1-C2-O4-C5 179°; C2-O4-C5-C6 -156°; C6-C7-C8-C9 25°; C8-C9-O10-C11 -2°; C9-O10-C11-C12 -90°	5.4

### COc1ccc(CC(=O)CCCl)cc1

conformer	shape	energy above the lowest (kJ/mol)
1	C1-O2-C3-C4 -179°; C5-C6-C7-C8 65°; C6-C7-C8-O9 -102°; C7-C8-C10-C11 -170°; C8-C10-C11-Cl12 -180°	0.0
2	C1-O2-C3-C4 180°; C5-C6-C7-C8 -109°; C6-C7-C8-O9 -100°; C7-C8-C10-C11 -170°; C8-C10-C11-Cl12 -178°	0.1
3	C1-O2-C3-C4 179°; C5-C6-C7-C8 -122°; C6-C7-C8-O9 -111°; C7-C8-C10-C11 -153°; C8-C10-C11-Cl12 72°	0.9
4	C1-O2-C3-C4 -178°; C5-C6-C7-C8 65°; C6-C7-C8-O9 -106°; C7-C8-C10-C11 -149°; C8-C10-C11-Cl12 72°	1.5
5	C1-O2-C3-C4 0°; C5-C6-C7-C8 -122°; C6-C7-C8-O9 -111°; C7-C8-C10-C11 -155°; C8-C10-C11-Cl12 71°	1.6

### CCc1nccnc1NN

conformer	shape	energy above the lowest (kJ/mol)
1	C1-C2-C3-N4 -4°; N7-C8-N9-N10 -13°; C8-N9-N10-H19 -25°	0.0
2	C1-C2-C3-N4 -101°; N7-C8-N9-N10 -15°; C8-N9-N10-H19 88°	1.3
3	C1-C2-C3-N4 -77°; N7-C8-N9-N10 129°; C8-N9-N10-H19 -88°	16.0
4	C1-C2-C3-N4 -23°; N7-C8-N9-N10 -125°; C8-N9-N10-H19 -91°	18.1

### Br[C@H]1CC[C@@H](C2CC2)C1

conformer	shape	energy above the lowest (kJ/mol)
1	C4-C5-C6-C7 -85°	0.0
2	C4-C5-C6-C7 152°	3.6
3	C4-C5-C6-C7 -157°	5.2
4	C4-C5-C6-C7 34°	5.4
5	C4-C5-C6-C7 76°	5.9

### C[S@](=O)[C@@H]1CC[C@H](CCO)C1=O

conformer	shape	energy above the lowest (kJ/mol)
1	C1-S2-C4-C5 151°; C6-C7-C8-C9 -60°; C7-C8-C9-O10 -63°; C8-C9-O10-H26 133°; hydrogen bond O10-H···O3 1.78 Å	0.0
2	C1-S2-C4-C5 -180°; C6-C7-C8-C9 163°; C7-C8-C9-O10 77°; C8-C9-O10-H26 -49°; hydrogen bond O10-H···O12 1.89 Å	3.6
3	C1-S2-C4-C5 -178°; C6-C7-C8-C9 62°; C7-C8-C9-O10 58°; C8-C9-O10-H26 178°	5.1
4	C1-S2-C4-C5 -176°; C6-C7-C8-C9 -170°; C7-C8-C9-O10 155°; C8-C9-O10-H26 -66°; hydrogen bond O10-H···O3 2.28 Å	8.4
5	C1-S2-C4-C5 -178°; C6-C7-C8-C9 65°; C7-C8-C9-O10 178°; C8-C9-O10-H26 60°	9.5

### C[S@](=O)[C@@H]1CC[C@@H](CCO)C1=O

conformer	shape	energy above the lowest (kJ/mol)
1	C1-S2-C4-C5 -179°; C6-C7-C8-C9 45°; C7-C8-C9-O10 48°; C8-C9-O10-H26 48°; hydrogen bond O10-H···O12 2.29 Å	0.0
2	C1-S2-C4-C5 -179°; C6-C7-C8-C9 -173°; C7-C8-C9-O10 -84°; C8-C9-O10-H26 49°; hydrogen bond O10-H···O12 1.89 Å	1.9
3	C1-S2-C4-C5 -179°; C6-C7-C8-C9 -68°; C7-C8-C9-O10 179°; C8-C9-O10-H26 60°	8.7
4	C1-S2-C4-C5 179°; C6-C7-C8-C9 -76°; C7-C8-C9-O10 -61°; C8-C9-O10-H26 -62°	11.1
5	C1-S2-C4-C5 74°; C6-C7-C8-C9 -166°; C7-C8-C9-O10 -80°; C8-C9-O10-H26 46°; hydrogen bond O10-H···O12 1.88 Å	11.9